Distorted molecules: computed positions (Å) and forces (eV/Å, ±0.009); atoms in the order of the SMILES, hydrogens last

**C=CCCN(C=O)CCC(=O)O**

Energy above the relaxed shape: 5.526 eV

{"atoms": ["C", "C", "C", "C", "N", "C", "O", "C", "C", "C", "O", "O", "H", "H", "H", "H", "H", "H", "H", "H", "H", "H", "H", "H", "H"],
 "positions": [[-2.53, 1.432, 1.578], [-1.902, 0.319, 1.684], [-2.044, -0.803, 0.6], [-0.853, -1.199, 0.199], [-0.146, -0.311, -0.816], [-0.565, -0.182, -2.041], [-0.271, 0.73, -2.761], [0.724, 0.851, -0.243], [2.071, 0.482, -0.645], [2.916, -0.503, -0.232], [2.315, -1.212, 0.817], [4.066, -0.786, -0.634], [-3.098, 1.785, 0.661], [-2.402, 2.28, 2.206], [-1.281, 0.267, 2.687], [-2.422, -1.713, 1.33], [-2.86, -0.528, -0.001], [0.094, -1.483, 0.855], [-0.868, -2.237, -0.475], [-1.086, -1.069, -2.368], [0.34, 1.826, -0.647], [0.687, 0.774, 0.773], [2.085, 0.674, -1.759], [2.683, 1.619, -0.568], [4.439, -1.529, -0.229]],
 "forces": [[-2.05, 3.81, -2.522], [1.614, -2.138, 1.514], [-6.077, 0.691, 9.062], [10.713, -5.85, -6.617], [0.469, 1.57, 4.482], [-0.2, -0.969, -0.624], [0.328, 1.617, -1.662], [-2.417, -2.147, -2.264], [2.133, 9.035, -5.658], [-5.287, -6.339, 9.345], [3.539, 2.506, -4.731], [1.861, 2.019, -2.978], [0.485, -1.072, 0.972], [0.138, 0.197, 1.026], [-0.964, -0.806, -2.348], [0.406, 1.797, -1.88], [-0.529, 0.125, -1.388], [-2.618, 0.829, -0.303], [-0.422, 2.181, 1.633], [-0.775, -0.462, -0.43], [0.73, -1.074, 0.347], [-0.739, 0.085, 2.794], [0.109, -1.015, 0.508], [-0.871, -2.812, 0.375], [0.425, -1.782, 1.348]]}

Bond to hydrogen, length, relaxed length, force on H away from its neighbour:
C1–H13 1.135 1.084 -1.361
C1–H14 1.063 1.080 0.780
C2–H15 1.181 1.085 -2.466
C3–H16 1.226 1.094 -2.578
C3–H17 1.050 1.092 1.238
C4–H18 1.187 1.089 -2.455
C4–H19 1.238 1.091 -2.713
C6–H20 1.079 1.101 0.884
C8–H21 1.123 1.089 -1.307
C8–H22 1.020 1.086 2.805
C9–H23 1.131 1.088 -0.672
C9–H24 1.294 1.093 -2.861
O12–H25 0.925 0.965 2.194

**Cc1ccc([C@@H]2C(=O)NC(=O)[C@H]2[C@H]2CO2)cc1**

Energy above the relaxed shape: 0.990 eV

{"atoms": ["C", "C", "C", "C", "C", "C", "C", "O", "N", "C", "O", "C", "C", "C", "O", "C", "C", "H", "H", "H", "H", "H", "H", "H", "H", "H", "H", "H", "H", "H"],
 "positions": [[4.437, -0.874, -1.486], [3.046, -0.446, -1.115], [2.785, 0.15, 0.12], [1.506, 0.571, 0.455], [0.447, 0.406, -0.439], [-0.948, 0.802, -0.054], [-1.064, 2.21, 0.516], [-0.542, 3.216, 0.116], [-1.934, 2.142, 1.594], [-2.335, 0.868, 1.939], [-3.08, 0.605, 2.85], [-1.763, -0.002, 0.893], [-2.472, -1.156, 0.387], [-3.778, -1.573, 0.889], [-3.666, -0.678, -0.231], [0.703, -0.182, -1.672], [1.986, -0.604, -2.005], [5.01, -1.155, -0.605], [4.971, -0.063, -1.983], [4.417, -1.722, -2.169], [3.593, 0.287, 0.826], [1.334, 1.036, 1.417], [-1.585, 0.802, -0.943], [-2.227, 2.958, 2.107], [-0.835, -0.581, 1.617], [-1.916, -1.861, -0.224], [-4.135, -2.563, 0.635], [-4.164, -1.125, 1.791], [-0.106, -0.31, -2.381], [2.164, -1.063, -2.969]],
 "forces": [[-0.011, -0.006, -0.029], [0.009, 0.01, 0.003], [0.005, 0.0, -0.014], [-0.033, 0.002, 0.012], [-0.083, -0.298, 0.268], [-0.76, 1.1, -1.309], [-0.013, 0.215, -0.084], [0.041, -0.01, 0.027], [0.191, 0.35, 0.271], [-1.321, 0.932, -0.554], [0.225, -0.152, 0.17], [5.424, -3.602, 4.389], [-1.057, -0.156, -0.915], [-0.048, 0.221, 0.055], [-0.904, -0.527, -0.527], [-0.063, 0.0, -0.033], [0.01, 0.002, -0.019], [0.003, -0.004, 0.01], [-0.007, 0.003, 0.007], [0.003, 0.01, 0.013], [0.001, 0.004, -0.002], [-0.008, 0.0, 0.015], [0.261, 0.407, -0.442], [0.118, -0.011, 0.047], [-2.186, 1.407, -1.503], [0.138, 0.105, 0.111], [0.063, -0.005, -0.008], [-0.005, -0.002, 0.007], [0.016, -0.002, 0.016], [-0.005, 0.008, 0.019]]}

Bond to hydrogen, length, relaxed length, force on H away from its neighbour:
C1–H18 1.088 1.088 0.011
C1–H19 1.091 1.091 -0.004
C1–H20 1.089 1.089 -0.016
C3–H21 1.082 1.082 0.000
C4–H22 1.082 1.082 0.015
C6–H23 1.094 1.094 0.207
N9–H24 1.007 1.007 -0.019
C12–H25 1.312 1.094 -2.997
C13–H26 1.086 1.086 -0.060
C14–H27 1.083 1.083 -0.014
C14–H28 1.079 1.079 0.007
C16–H29 1.083 1.083 -0.022
C17–H30 1.082 1.082 -0.021